Computed enthalpies of homolysis (isolated molecules, 298.15 K, ±0.5 kcal/mol)

**NC(=O)C(=CC1CC1)C1CC1**

bond	radicals formed	enthalpy of homolysis (kcal/mol)
C-C	[CH]=C(C(N)=O)C1CC1 + [CH]1CC1	112.0
N-H	[NH]C(=O)C(=CC1CC1)C1CC1 + [H]	111.7
C-C	NC(=O)[C]=CC1CC1 + [CH]1CC1	109.8
C-H	NC(=O)C(=CC1[CH]C1)C1CC1 + [H]	109.6
C-H	NC(=O)C(=CC1CC1)C1[CH]C1 + [H]	108.9
C-H	NC(=O)C(=[C]C1CC1)C1CC1 + [H]	108.1
C-N	[NH2] + O=[C]C(=CC1CC1)C1CC1	97.6
C-C	N[C]=O + [C](=CC1CC1)C1CC1	97.5
C-H	NC(=O)C(=CC1CC1)[C]1CC1 + [H]	94.3
C-H	NC(=O)C(=C[C]1CC1)C1CC1 + [H]	94.0

**NC(=O)C(=CCF)C1CC1**

bond	radicals formed	enthalpy of homolysis (kcal/mol)
N-H	[NH]C(=O)C(=CCF)C1CC1 + [H]	113.1
C-C	NC(=O)[C]=CCF + [CH]1CC1	110.5
C-H	NC(=O)C(=[C]CF)C1CC1 + [H]	110.2
C-H	NC(=O)C(=CCF)C1[CH]C1 + [H]	108.9
C-C	[CH]=C(C(N)=O)C1CC1 + [CH2]F	103.0
C-N	[NH2] + O=[C]C(=CCF)C1CC1	99.8
C-C	N[C]=O + FCC=[C]C1CC1	96.2
C-H	NC(=O)C(=CCF)[C]1CC1 + [H]	95.9
C-F	[CH2]C=C(C(N)=O)C1CC1 + [F]	95.7
C-H	NC(=O)C(=C[CH]F)C1CC1 + [H]	82.6

**NC=C(CO)C1CC1**

bond	radicals formed	enthalpy of homolysis (kcal/mol)
C-C	NC=[C]CO + [CH]1CC1	111.0
C-H	NC=C(CO)C1[CH]C1 + [H]	108.3
C-H	N[C]=C(CO)C1CC1 + [H]	108.1
O-H	NC=C(C[O])C1CC1 + [H]	104.0
C-N	[NH2] + [CH]=C(CO)C1CC1	103.4
C-C	NC=[C]C1CC1 + [CH2]O	96.8
C-H	NC=C(CO)[C]1CC1 + [H]	93.2
N-H	[NH]C=C(CO)C1CC1 + [H]	84.4
C-H	NC=C([CH]O)C1CC1 + [H]	81.9
C-O	[CH2]C(=CN)C1CC1 + [OH]	78.4

**O=C(O)C(=CF)C1CC1**

bond	radicals formed	enthalpy of homolysis (kcal/mol)
C-F	[CH]=C(C(=O)O)C1CC1 + [F]	124.5
C-C	O=C(O)[C]=CF + [CH]1CC1	115.2
C-H	O=C(O)C(=[C]F)C1CC1 + [H]	114.1
O-H	[O]C(=O)C(=CF)C1CC1 + [H]	110.2
C-H	O=C(O)C(=CF)C1[CH]C1 + [H]	108.5
C-O	O=[C]C(=CF)C1CC1 + [OH]	107.1
C-C	O=[C]O + FC=[C]C1CC1	103.1
C-H	O=C(O)C(=CF)[C]1CC1 + [H]	97.1

**O=C(O)C=C(C(=O)O)C1CC1**

bond	radicals formed	enthalpy of homolysis (kcal/mol)
C-C	O=C(O)[C]=CC(=O)O + [CH]1CC1	110.6
O-H	[O]C(=O)C=C(C(=O)O)C1CC1 + [H]	109.7
O-H	[O]C(=O)C(=CC(=O)O)C1CC1 + [H]	109.3
C-H	O=C(O)[C]=C(C(=O)O)C1CC1 + [H]	109.0
C-H	O=C(O)C=C(C(=O)O)C1[CH]C1 + [H]	108.2
C-C	O=[C]O + [CH]=C(C(=O)O)C1CC1	100.9
C-O	O=[C]C=C(C(=O)O)C1CC1 + [OH]	97.7
C-O	O=[C]C(=CC(=O)O)C1CC1 + [OH]	97.0
C-C	O=C(O)C=[C]C1CC1 + O=[C]O	95.5
C-H	O=C(O)C=C([C]1CC1)C(=O)O + [H]	91.2

**O=C(O)C=C(CCO)C1CC1**

bond	radicals formed	enthalpy of homolysis (kcal/mol)
C-H	O=C(O)[C]=C(CCO)C1CC1 + [H]	111.1
C-O	O=[C]C=C(CCO)C1CC1 + [OH]	110.4
O-H	[O]C(=O)C=C(CCO)C1CC1 + [H]	109.8
C-C	O=C(O)C=[C]CCO + [CH]1CC1	108.4
C-H	O=C(O)C=C(CCO)C1[CH]C1 + [H]	107.5
C-C	O=[C]O + [CH]=C(CCO)C1CC1	106.8
O-H	[O]CCC(=CC(=O)O)C1CC1 + [H]	106.0
C-C	O=C(O)C=[C]C1CC1 + [CH2]CO	99.4
C-O	[CH2]CC(=CC(=O)O)C1CC1 + [OH]	96.1
C-H	O=C(O)C=C(CCO)[C]1CC1 + [H]	94.4
C-H	O=C(O)C=C(C[CH]O)C1CC1 + [H]	92.7
C-H	O=C(O)C=C([CH]CO)C1CC1 + [H]	89.8
C-C	[CH2]C(=CC(=O)O)C1CC1 + [CH2]O	73.9

**O=C(O)C=C(Oc1ccccc1)C1CC1**

bond	radicals formed	enthalpy of homolysis (kcal/mol)
C-H	O=C(O)C=C(Oc1[c]cccc1)C1CC1 + [H]	114.8
C-H	O=C(O)[C]=C(Oc1ccccc1)C1CC1 + [H]	113.7
C-C	O=C(O)C=[C]Oc1ccccc1 + [CH]1CC1	113.7
C-H	O=C(O)C=C(Oc1cc[c]cc1)C1CC1 + [H]	113.5
C-H	O=C(O)C=C(Oc1c[c]ccc1)C1CC1 + [H]	113.0
C-C	O=[C]O + [CH]=C(Oc1ccccc1)C1CC1	110.2
C-H	O=C(O)C=C(Oc1ccccc1)C1[CH]C1 + [H]	110.1
C-O	O=[C]C=C(Oc1ccccc1)C1CC1 + [OH]	109.2
O-H	[O]C(=O)C=C(Oc1ccccc1)C1CC1 + [H]	108.6
C-H	O=C(O)C=C(Oc1ccccc1)[C]1CC1 + [H]	100.5
C-O	O=C(O)C=[C]C1CC1 + [O]c1ccccc1	80.1
C-O	[O]C(=CC(=O)O)C1CC1 + [c]1ccccc1	78.4

**O=C(O)CC(=CBr)C1CC1**

bond	radicals formed	enthalpy of homolysis (kcal/mol)
C-H	O=C(O)CC(=[C]Br)C1CC1 + [H]	109.5
O-H	[O]C(=O)CC(=CBr)C1CC1 + [H]	109.4
C-O	O=[C]CC(=CBr)C1CC1 + [OH]	109.0
C-C	O=C(O)C[C]=CBr + [CH]1CC1	108.6
C-H	O=C(O)CC(=CBr)C1[CH]C1 + [H]	108.6
C-H	O=C(O)CC(=CBr)[C]1CC1 + [H]	95.1
C-C	[CH2]C(=O)O + BrC=[C]C1CC1	91.0
C-H	O=C(O)[CH]C(=CBr)C1CC1 + [H]	84.3
C-Br	[CH]=C(CC(=O)O)C1CC1 + [Br]	81.8
C-C	O=[C]O + [CH2]C(=CBr)C1CC1	78.3